## Heats of reaction, calculated (gas phase, 298.15 K, machine-learned potential, ±3 kJ/mol)

reaction                                                                                             type                                             reaction enthalpy (kJ/mol)  Gibbs energy of reaction (kJ/mol)
O=[N+]([O-])c1cocc1[N+](=O)[O-] + O[N+](=O)[O-] = O=[N+]([O-])c1coc([N+](=O)[O-])c1[N+](=O)[O-] + O  nitration of the aromatic ring with nitric acid  -67.9                       -64.5
O=[N+]([O-])c1cocc1[N+](=O)[O-] + 3 [H][H] = Nc1cocc1[N+](=O)[O-] + 2 O                              reduction of the nitro group with hydrogen       -506.2                      -493.2
O=[N+]([O-])c1cocc1[N+](=O)[O-] + ClCl = O=[N+]([O-])c1coc(Cl)c1[N+](=O)[O-] + Cl                    chlorination of the aromatic ring                -98.6                       -98.1
OCc1cocc1Br + ClCl = OC(Cl)c1cocc1Br + Cl                                                            chlorination of a saturated carbon               -133.3                      -130.0
OCc1cocc1Br = O=Cc1cocc1Br + [H][H]                                                                  loss of hydrogen from the alcohol                69.0                        33.1
OCc1cocc1Br + O[N+](=O)[O-] = O=[N+]([O-])c1occ(CO)c1Br + O                                          nitration of the aromatic ring with nitric acid  -93.4                       -87.6
OCc1cocc1Br + C = CO + Cc1cocc1Br                                                                    exchange of groups with methane                  17.0                        8.1
OCc1cocc1Br + O[N+](=O)[O-] = O=[N+]([O-])c1occ(Br)c1CO + O                                          nitration of the aromatic ring with nitric acid  -106.1                      -98.3
OCc1cocc1Br + ClCl = OCc1c(Br)coc1Cl + Cl                                                            chlorination of the aromatic ring                -110.7                      -109.2
OCc1cocc1Br + Cl = OCc1cocc1Cl + Br                                                                  exchange of bromine for chlorine                 7.1                         6.9
OCc1cocc1Br + ClCl = OCc1coc(Cl)c1Br + Cl                                                            chlorination of the aromatic ring                -109.0                      -107.2
OCc1cocc1F + O[N+](=O)[O-] = O=[N+]([O-])c1occ(F)c1CO + O                                            nitration of the aromatic ring with nitric acid  -110.7                      -102.2
OCc1cocc1F + C = CO + Cc1cocc1F                                                                      exchange of groups with methane                  14.5                        6.0
OCc1cocc1F + ClCl = OC(Cl)c1cocc1F + Cl                                                              chlorination of a saturated carbon               -134.8                      -131.5
OCc1cocc1F + O[N+](=O)[O-] = O=[N+]([O-])c1occ(CO)c1F + O                                            nitration of the aromatic ring with nitric acid  -95.8                       -91.3
OCc1cocc1F = O=Cc1cocc1F + [H][H]                                                                    loss of hydrogen from the alcohol                66.0                        30.7
OCc1cocc1F + ClCl = OCc1coc(Cl)c1F + Cl                                                              chlorination of the aromatic ring                -105.5                      -103.9
OCc1cocc1F + ClCl = OCc1c(F)coc1Cl + Cl                                                              chlorination of the aromatic ring                -112.2                      -110.6
OCc1cocc1S + ClCl = OCc1c(S)coc1Cl + Cl                                                              chlorination of the aromatic ring                -112.6                      -111.1
OCc1cocc1S = O=Cc1cocc1S + [H][H]                                                                    loss of hydrogen from the alcohol                63.1                        28.1
OCc1cocc1S + O[N+](=O)[O-] = O=[N+]([O-])c1occ(CO)c1S + O                                            nitration of the aromatic ring with nitric acid  -107.4                      -100.0
OCc1cocc1S + ClCl = OC(Cl)c1cocc1S + Cl                                                              chlorination of a saturated carbon               -139.1                      -134.7
OCc1cocc1S + O[N+](=O)[O-] = O=[N+]([O-])c1occ(S)c1CO + O                                            nitration of the aromatic ring with nitric acid  -106.3                      -100.0
OCc1cocc1S + C = CO + Cc1cocc1S                                                                      exchange of groups with methane                  26.9                        14.6
OCc1cocc1S + ClCl = OCc1coc(Cl)c1S + Cl                                                              chlorination of the aromatic ring                -110.9                      -108.9
Oc1cocc1Cc1ccccc1 + ClCl = Oc1cocc1Cc1cccc(Cl)c1 + Cl                                                chlorination of the aromatic ring                -122.0                      -119.2
Oc1cocc1Cc1ccccc1 + O[N+](=O)[O-] = O=[N+]([O-])c1ccc(Cc2cocc2O)cc1 + O                              nitration of the aromatic ring with nitric acid  -124.9                      -118.9
Oc1cocc1Cc1ccccc1 + C = Cc1ccccc1 + Cc1cocc1O                                                        exchange of groups with methane                  15.7                        1.2
Oc1cocc1Cc1ccccc1 + ClCl = Oc1cocc1C(Cl)c1ccccc1 + Cl                                                chlorination of a saturated carbon               -117.9                      -114.1
Oc1cocc1Cc1ccccc1 + O[N+](=O)[O-] = O=[N+]([O-])c1cccc(Cc2cocc2O)c1 + O                              nitration of the aromatic ring with nitric acid  -122.9                      -116.7
Oc1cocc1Cc1ccccc1 + ClCl = Oc1c(Cc2ccccc2)coc1Cl + Cl                                                chlorination of the aromatic ring                -110.2                      -107.8
Oc1cocc1Cl + ClCl = Oc1coc(Cl)c1Cl + Cl                                                              chlorination of the aromatic ring                -109.0                      -107.3
Oc1cocc1Cl + O[N+](=O)[O-] = O=[N+]([O-])c1occ(O)c1Cl + O                                            nitration of the aromatic ring with nitric acid  -95.5                       -90.0
Oc1cocc1Cl + O[N+](=O)[O-] = O=[N+]([O-])c1occ(Cl)c1O + O                                            nitration of the aromatic ring with nitric acid  -123.0                      -114.9
Oc1cocc1Cl + ClCl = Oc1c(Cl)coc1Cl + Cl                                                              chlorination of the aromatic ring                -106.5                      -105.2
Oc1cocc1F + ClCl = Oc1coc(Cl)c1F + Cl                                                                chlorination of the aromatic ring                -105.7                      -104.2
Oc1cocc1F + O[N+](=O)[O-] = O=[N+]([O-])c1occ(F)c1O + O                                              nitration of the aromatic ring with nitric acid  -125.5                      -116.9
Oc1cocc1F + O[N+](=O)[O-] = O=[N+]([O-])c1occ(O)c1F + O                                              nitration of the aromatic ring with nitric acid  -94.7                       -89.6
Oc1cocc1F + ClCl = Oc1c(F)coc1Cl + Cl                                                                chlorination of the aromatic ring                -108.4                      -106.5
Oc1cocc1O + ClCl = Oc1coc(Cl)c1O + Cl                                                                chlorination of the aromatic ring                -114.9                      -112.5
Oc1cocc1O + O[N+](=O)[O-] = O=[N+]([O-])c1occ(O)c1O + O                                              nitration of the aromatic ring with nitric acid  -136.3                      -126.9